Calculated positions (Å), displacements from the relaxed shape (Å), forces (kcal/mol/Å, ±0.2) and work on the way back, half of force times distance (kcal/mol), distorted molecules. Atoms in the order of the SMILES, hydrogens last

**O=C([SiH3])/C=C\[C@H](O)c1cccs1**

atom x y z dx dy dz Fx Fy Fz work
O1 -1.566 -1.048 -0.279 0.007 0.037 -0.004 16.4 -27.5 -11.3 0.4
C2 -0.758 -1.755 -0.921 0.016 -0.038 0.037 -25.4 36.7 4.3 0.8
Si3 -1.272 -3.514 -1.436 0.009 -0.002 -0.029 -13.6 1.1 14.7 0.3
C4 0.489 -1.158 -1.407 -0.017 -0.013 0.018 14.3 -26.5 -3.0 0.0
C5 0.802 0.132 -1.362 -0.038 -0.022 0.019 46.5 35.5 -20.7 1.5
C6 0.016 1.289 -0.844 -0.008 0.007 -0.019 18.4 -3.1 18.1 0.3
O7 0.396 2.429 -1.573 0.027 0.015 0.042 6.5 -0.9 -17.4 0.3
C8 0.355 1.475 0.609 0.004 -0.022 -0.018 -9.6 -1.8 28.5 0.3
C9 -0.383 1.085 1.723 -0.015 -0.019 0.001 46.1 26.6 -20.8 0.6
C10 0.272 1.444 2.935 -0.005 0.010 -0.010 -22.1 -14.1 15.3 0.1
C11 1.467 2.038 2.771 -0.004 -0.029 0.020 37.8 26.7 -2.3 0.5
S12 1.832 2.273 1.081 0.011 0.002 -0.007 -10.8 -10.5 9.7 0.1
H13 -2.524 -3.444 -2.217 -0.018 -0.014 0.003 3.4 1.4 -0.1 0.0
H14 -0.219 -4.176 -2.175 0.001 0.034 -0.014 8.8 -5.2 -7.6 0.0
H15 -1.526 -4.215 -0.167 0.026 0.005 -0.022 -0.4 -3.1 -0.6 0.0
H16 1.232 -1.838 -1.841 0.028 0.005 0.029 -8.0 5.0 4.0 0.0
H17 1.815 0.473 -1.764 0.014 0.008 0.013 -32.5 -14.4 11.6 0.2
H18 -1.014 1.058 -0.926 0.024 0.009 -0.027 -26.9 -0.7 -1.4 0.3
H19 -0.068 3.189 -1.227 -0.005 0.007 0.005 -3.4 2.8 4.0 0.0
H20 -1.303 0.599 1.637 0.006 0.016 -0.004 -26.8 -14.8 -0.7 0.2
H21 -0.166 1.261 3.913 -0.035 0.041 -0.008 3.1 -0.2 -4.3 0.0
H22 2.179 2.452 3.531 0.026 0.009 0.036 -22.0 -13.1 -20.1 0.7

Sum of the work: 6.6 kcal/mol. Energy above the relaxed shape: 6.7 kcal/mol

**C=C/C=C(\SC)C(=O)[C@H]1CO1**

atom x y z dx dy dz Fx Fy Fz work
C1 -2.203 -3.103 -1.681 -0.029 -0.032 -0.033 125.1 199.7 120.0 7.0
C2 -0.988 -2.223 -1.508 0.135 0.035 -0.041 -242.7 -39.7 78.9 18.7
C3 -1.157 -1.121 -0.454 -0.031 0.093 0.013 -56.4 -161.6 -89.4 7.2
C4 -0.176 -0.375 -0.318 -0.023 -0.078 -0.052 132.9 150.8 84.4 9.6
S5 1.319 -0.203 -1.245 0.062 -0.035 0.066 -74.5 -6.6 -85.5 5.0
C6 2.506 -0.227 -0.095 -0.070 -0.049 -0.022 42.6 61.1 87.8 4.0
C7 -0.314 0.647 0.814 0.040 -0.050 -0.017 -92.4 4.8 107.2 2.9
O8 -1.130 0.514 1.936 -0.122 0.088 0.120 101.3 -6.6 -144.7 15.2
C9 0.233 2.063 0.646 -0.037 0.002 -0.035 27.2 -174.8 17.1 1.0
C10 -0.183 2.906 1.550 -0.053 -0.204 -0.069 -16.6 227.8 112.8 26.7
O11 1.212 2.401 1.772 0.096 -0.037 -0.006 -52.1 6.5 -33.4 2.5
H12 -3.071 -3.058 -1.081 0.003 -0.098 -0.023 -12.8 19.8 19.8 1.2
H13 -2.252 -3.811 -2.279 -0.098 0.047 0.108 6.0 -147.1 -132.9 10.9
H14 -0.161 -2.356 -2.030 0.070 0.019 0.038 80.6 -8.4 -51.8 -1.8
H15 -1.892 -1.121 0.293 0.099 0.026 0.110 -31.2 -1.6 9.6 1.0
H16 2.416 0.717 0.589 -0.064 0.064 -0.034 8.6 -41.6 -19.5 1.3
H17 2.498 -1.112 0.493 -0.082 0.010 0.029 4.9 -15.9 13.4 0.1
H18 3.444 -0.114 -0.609 -0.063 -0.042 0.016 9.7 -2.8 -4.8 0.3
H19 0.593 2.294 -0.243 -0.062 -0.030 0.051 29.8 28.7 -89.8 3.6
H20 -0.202 4.101 1.157 -0.149 -0.041 -0.143 5.5 -71.4 25.9 0.8
H21 -0.819 2.858 2.450 0.052 -0.007 0.084 4.3 -21.0 -25.1 0.9

Sum of the work: 118.1 kcal/mol. Energy above the relaxed shape: 119.4 kcal/mol